Electron affinities of radicals, calculated (isolated molecules, 298.15 K, ±0.03 eV):

radical: anion, electron affinity (eV)
CP([CH]S(N)(=O)=O)c1cc(NCN)ccc1OC(F)(F)F: CP([CH-]S(N)(=O)=O)c1cc(NCN)ccc1OC(F)(F)F, 2.686
CP(CS([NH])(=O)=O)c1cc(NCN)ccc1OC(F)(F)F: CP(CS([NH-])(=O)=O)c1cc(NCN)ccc1OC(F)(F)F, 3.629
CP(CS(N)(=O)=O)c1cc([N]CN)ccc1OC(F)(F)F: CP(CS(N)(=O)=O)c1cc([N-]CN)ccc1OC(F)(F)F, 2.528
CP(CS(N)(=O)=O)c1cc(NC[NH])ccc1OC(F)(F)F: CP(CS(N)(=O)=O)c1cc(NC[NH-])ccc1OC(F)(F)F, 1.843